Acidities, calculated (gas phase, 298.15 K, from a machine-learned potential, ±0.02 eV)

**C=CC(C=O)OC#N**

ion formed,atom,deprotonation enthalpy (eV)
C=C[C-](C=O)OC#N,C,14.370

**C=CC(CN)OC#N**

ion formed,atom,deprotonation enthalpy (eV)
C=CC(C[NH-])OC#N,N,16.391

**C=CC(CO)OC#N**

ion formed,atom,deprotonation enthalpy (eV)
C=CC(C[O-])OC#N,O,15.595